A relaxed molecule, computed positions (Å). Atoms in the order of the SMILES, hydrogens last

O=C(CCCO)c1ccncc1

Angles: O1–C2–C3 120°, O1–C2–C7 120°, C3–C2–C7 120°, C2–C3–C4 111°, C3–C4–C5 113°, C4–C5–O6 113°, C2–C7–C8 123°, C2–C7–C12 119°, C8–C7–C12 118°, C7–C8–C9 119°, C8–C9–N10 124°, C9–N10–C11 117°, N10–C11–C12 124°, C7–C12–C11 119°

atom x y z
O1 1.092 -0.372 1.680
C2 0.572 -0.571 0.596
C3 -0.577 -1.539 0.473
C4 -1.920 -0.829 0.707
C5 -1.931 -0.002 1.988
O6 -1.493 -0.738 3.113
C7 1.032 0.203 -0.599
C8 0.438 0.084 -1.853
C9 0.928 0.859 -2.900
N10 1.944 1.713 -2.777
C11 2.506 1.819 -1.568
C12 2.091 1.097 -0.459
H13 -0.437 -2.293 1.246
H14 -0.577 -2.037 -0.494
H15 -2.694 -1.594 0.760
H16 -2.159 -0.174 -0.135
H17 -1.323 0.898 1.859
H18 -2.948 0.321 2.200
H19 -0.531 -0.780 3.062
H20 -0.389 -0.587 -2.029
H21 0.483 0.787 -3.884
H22 3.328 2.518 -1.488
H23 2.568 1.215 0.502